A relaxed molecule: computed positions (Å); atoms in the order of the SMILES, hydrogens last

atom x y z
C1 1.803 -1.186 1.684
C2 1.060 -0.208 2.602
C3 1.837 1.109 2.703
C4 1.007 -0.828 4.000
C5 -0.373 0.007 2.150
C6 -0.827 0.578 1.031
O7 -2.189 0.723 0.893
C8 -0.037 1.145 -0.113
C9 -0.509 0.610 -1.446
C10 -0.461 -0.759 -1.720
C11 -0.884 -1.263 -2.939
C12 -1.376 -0.407 -3.929
N13 -1.859 -0.922 -5.134
C14 -1.444 0.958 -3.659
C15 -1.014 1.454 -2.432
H16 2.807 -1.372 2.069
H17 1.901 -0.805 0.668
H18 1.274 -2.138 1.637
H19 2.834 0.926 3.110
H20 1.320 1.804 3.365
H21 1.954 1.594 1.736
H22 2.014 -1.014 4.375
H23 0.499 -0.161 4.698
H24 0.467 -1.775 3.983
H25 -1.145 -0.332 2.833
H26 -2.390 0.788 -0.046
H27 1.019 0.928 0.021
H28 -0.149 2.232 -0.108
H29 -0.091 -1.438 -0.962
H30 -0.840 -2.328 -3.128
H31 -1.453 -1.804 -5.400
H32 -1.848 -0.268 -5.899
H33 -1.836 1.635 -4.407
H34 -1.070 2.519 -2.243

SMILES: CC(C)(C)/C=C(/O)Cc1ccc(N)cc1